## Electron affinities of radicals, computed (gas phase, 298.15 K, from a machine-learned potential, ±0.02 eV)

radical,anion,electron affinity (eV)
[NH]C(=S)Cc1cccs1,[NH-]C(=S)Cc1cccs1,2.935